## Computed bonds broken and formed (isolated molecules, 298.15 K, bond dissociation enthalpies in kcal/mol, machine-learned potential, ±0.5 kcal/mol)

Cc1cccc(OCCl)c1 + chloromethane (CCl) -> COCCl + Cc1cccc(Cl)c1: ΔH 2.4 kcal/mol
  broken: O-C in Cc1cccc(OCCl)c1 99.9, C-Cl in chloromethane (CCl) 83.6
  formed: O-C in COCCl 84.1, C-Cl in Cc1cccc(Cl)c1 97.0

Cc1cccc(OCF)c1 + hydrogen peroxide (OO) -> Oc1cccc(OCF)c1 + methanol (CO): ΔH -49.9 kcal/mol
  broken: C-C in Cc1cccc(OCF)c1 103.3, O-O in hydrogen peroxide (OO) 50.1
  formed: C-O in Oc1cccc(OCF)c1 111.5, C-O in methanol (CO) 91.8